# Computed electron affinities of radicals (isolated molecules, 298.15 K, machine-learned potential, ±3 kJ/mol)

radical: anion, electron affinity (kJ/mol)
C=CC([N]C(C)=O)OC=Cc1cccs1: C=CC([N-]C(C)=O)OC=Cc1cccs1, 328.2
[CH2]C(=O)NC(C=C)OC=Cc1cccs1: C=CC(NC([CH2-])=O)OC=Cc1cccs1, 206.4
CN(C)c1cc2cccc(C([NH])=O)c2[nH]1: CN(C)c1cc2cccc(C([NH-])=O)c2[nH]1, 315.7
CN(C)C1=Cc2cccc(C(N)=O)c2[N]1: CN(C)c1cc2cccc(C(N)=O)c2[n-]1, 246.1
COC(=O)[CH]C=CC(N)=O: COC(=O)[CH-]C=CC(N)=O, 222.2
COC(=O)CC=CC([NH])=O: COC(=O)CC=CC([NH-])=O, 296.5
C=CC(C)(C)CC[O]: C=CC(C)(C)CC[O-], 192.2
CC(C)(C)C1=C[N]c2cc(C(C)(C)C)ccc21: CC(C)(C)c1ccc2c(C(C)(C)C)c[n-]c2c1, 227.9
[CH2]C(=O)Oc1cccc(C(=O)CC#N)c1: [CH2-]C(=O)Oc1cccc(C(=O)CC#N)c1, 261.0
CC(=O)Oc1cccc(C(=O)[CH]C#N)c1: CC(=O)Oc1cccc(C(=O)[CH-]C#N)c1, 299.9
[CH2]C(=O)OOCc1ccco1: [CH2-]C(=O)OOCc1ccco1, 204.5